# Conformers, computed (gas phase, atoms numbered as in the SMILES, hydrogens last, ±0.1 kcal/mol)

## CC(=O)OC(C)=[N+]=[N-]

conformer: shape, ΔE (kcal/mol)
1: C1-C2-O4-C5 -177°; C2-O4-C5-C6 78°, 0.00
2: C1-C2-O4-C5 178°; C2-O4-C5-C6 -78°, 0.38
3: C1-C2-O4-C5 -3°; C2-O4-C5-C6 -109°, 4.28

14
CC(=O)OC(C)=[N+]=[N-] conformer 1, 0.00 kcal/mol
C -0.9364 0.4767 2.2509
C -0.8087 0.1462 0.7981
O -1.6586 0.2416 -0.0388
O 0.4636 -0.2947 0.5246
C 0.7212 -0.5638 -0.8159
C 0.9938 0.5363 -1.7744
N 0.5105 -1.7827 -1.1866
N 0.3747 -2.8762 -1.5063
H -0.6336 -0.3780 2.8509
H -0.2694 1.3019 2.4921
H -1.9617 0.7508 2.4693
H 0.1221 1.1820 -1.8881
H 1.2480 0.1232 -2.7478
H 1.8345 1.1365 -1.4281

14
CC(=O)OC(C)=[N+]=[N-] conformer 2, 0.38 kcal/mol
C 2.0003 -1.0972 1.0016
C 0.7242 -0.8360 0.2627
O 0.2359 -1.5426 -0.5704
O 0.1583 0.3494 0.6620
C -1.0109 0.6994 -0.0081
C -0.9680 1.2722 -1.3767
N -2.1068 0.3515 0.5774
N -3.0823 0.0842 1.1195
H 2.2217 -0.3059 1.7084
H 2.8069 -1.1902 0.2782
H 1.9077 -2.0481 1.5206
H -1.9751 1.5250 -1.7002
H -0.3660 2.1803 -1.3906
H -0.5461 0.5579 -2.0844

14
CC(=O)OC(C)=[N+]=[N-] conformer 3, 4.28 kcal/mol
C 0.6303 -0.5758 1.6215
C 0.8147 0.8580 1.2115
O 1.4574 1.6669 1.8072
O 0.1742 1.2644 0.0582
C -0.5399 0.3271 -0.6685
C -0.0195 -0.1301 -1.9829
N -1.7733 0.1575 -0.3152
N -2.8418 -0.0420 0.0533
H 1.2413 -0.7504 2.4995
H -0.4143 -0.7769 1.8554
H 0.9244 -1.2500 0.8193
H 0.9221 -0.6650 -1.8568
H 0.1584 0.7166 -2.6471
H -0.7340 -0.8002 -2.4554

## CC(C)(C)CC=[N+]=[N-]

1: C1-C2-C5-C6 62°; C2-C5-C6-N7 -95°, 0.00
2: C1-C2-C5-C6 -61°; C2-C5-C6-N7 -2°, 2.80

## CC(C=O)=[N+]=[N-]

1: C1-C2-C3-O4 0°, 0.00
2: C1-C2-C3-O4 180°, 1.59

10
CC(C=O)=[N+]=[N-] conformer 1, 0.00 kcal/mol
C -0.1488 0.8895 0.9119
C 0.0112 -0.0322 -0.2569
C 0.1748 -1.4603 -0.1354
O 0.1889 -2.0254 0.9406
N 0.0225 0.4476 -1.4768
N 0.0333 0.8469 -2.5371
H 0.7299 0.8411 1.5521
H -0.2881 1.9150 0.5799
H -1.0102 0.5904 1.5058
H 0.2867 -2.0126 -1.0842

10
CC(C=O)=[N+]=[N-] conformer 2, 1.59 kcal/mol
C 0.1965 -0.6354 -1.1163
C 0.1060 0.1241 0.1751
C -1.1011 0.3690 0.9301
O -1.1646 0.9818 1.9791
N 1.1946 0.6292 0.7085
N 2.0935 1.0868 1.2153
H -0.4036 -0.1643 -1.8931
H 1.2257 -0.6672 -1.4648
H -0.1456 -1.6619 -0.9939
H -2.0014 -0.0620 0.4601

## CC(CN)=[N+]=[N-]

1: C1-C2-C3-N4 -63°; C2-C3-N4-H12 172°, 0.00
2: C1-C2-C3-N4 -69°; C2-C3-N4-H12 61°, 0.10
3: C1-C2-C3-N4 74°; C2-C3-N4-H12 -64°, 1.46

13
CC(CN)=[N+]=[N-] conformer 1, 0.00 kcal/mol
C -0.2766 -0.2161 -1.6121
C 0.0039 -0.6064 -0.1932
C -0.3976 0.2450 0.9700
N 0.2867 1.5392 0.9184
N 0.6768 -1.6856 0.0453
N 1.2620 -2.6480 0.2550
H -1.3516 -0.1549 -1.7901
H 0.1416 -0.9425 -2.3050
H 0.1536 0.7611 -1.8282
H -0.2252 -0.3145 1.8949
H -1.4691 0.4475 0.9087
H -0.0776 2.1589 1.6300
H 1.2731 1.4163 1.1063

13
CC(CN)=[N+]=[N-] conformer 2, 0.10 kcal/mol
C -0.6781 -1.4247 0.0195
C 0.4380 -0.4255 0.0303
C 0.2843 0.9560 0.6056
N -0.5840 1.8747 -0.1284
N 1.5489 -0.7208 -0.5637
N 2.5420 -0.9770 -1.0742
H -1.5464 -1.0463 -0.5239
H -0.3680 -2.3520 -0.4565
H -0.9975 -1.6562 1.0368
H -0.1203 0.8696 1.6156
H 1.2668 1.4173 0.6966
H -1.5260 1.5102 -0.1763
H -0.2597 1.9747 -1.0814

13
CC(CN)=[N+]=[N-] conformer 3, 1.46 kcal/mol
C -1.4214 0.1633 0.7570
C -0.1517 0.6437 0.1215
C 1.0781 -0.2030 0.0366
N 0.9410 -1.2585 -0.9755
N -0.1897 1.7224 -0.5961
N -0.2079 2.6944 -1.1978
H -2.1477 0.9695 0.8326
H -1.2184 -0.2011 1.7643
H -1.8846 -0.6496 0.1922
H 1.2792 -0.5951 1.0403
H 1.9272 0.4184 -0.2447
H 0.2044 -1.8990 -0.7083
H 1.7915 -1.8054 -1.0221